Computed isomers (isolated molecules, 298.15 K):

**C7H7F3N2O3S (±0.7 kcal/mol)**

isomer: relative enthalpy (kcal/mol)
- CC(C)OC(=O)c1nc(OC(F)(F)F)ns1: 0.0
- COc1cc(C(F)(F)F)nc(S(C)(=O)=O)n1: 22.8
- FC(F)(F)Oc1nc(CO[C@H]2C[C@@H]2S)no1: 68.8

**C8H13F3O2 (±0.6 kcal/mol)**

- CC(=O)O[C@H](CC(C)C)C(F)(F)F: 0.0
- CC(C)CC(=O)C[C@H](O)C(F)(F)F: 10.5
- CC(C)(C)CC(=O)[C@H](O)C(F)(F)F: 12.4
- CO[C@@H]1CC[C@H](OC(F)(F)F)CC1: 17.2
- C=C(C)C(CC(F)(F)F)(OC)OC: 40.9

**C12H14N2O (±0.2 kcal/mol)**

- CC(=O)N/C=C\[C@H]1C[C@@H]1c1ccncc1: 0.0
- CC(=O)N/C=C\[C@H]1C[C@H]1c1ccncc1: 0.9
- CC(=O)N/C=C/[C@H]1C[C@@H]1c1ccncc1: 1.7
- CC(=O)N/C=C/[C@H]1C[C@H]1c1ccncc1: 2.4

**C4H3F2NS (±0.4 kcal/mol)**

- N#CC(=S)CC(F)F: 0.0
- N#CCC(=S)C(F)F: 1.7